## Conformers of CC(=O)c1cc2n[nH]nc2cc1[Si](C)(C)C (computed, gas phase, atoms numbered as in the SMILES, hydrogens last, machine-learned potential, ±0.4 kJ/mol)

conformer: shape | energy above the lowest (kJ/mol)
- 1: C1-C2-C4-C5 0°; C11-C12-Si13-C14 -113° | 0.00
- 2: C1-C2-C4-C5 115°; C11-C12-Si13-C14 -86° | 23.06